A molecule relaxed and distorted: computed positions (Å); atoms in the order of the SMILES, hydrogens last

OC/N=C/C=C\OC(F)(F)F

Relaxed:
{"atoms": ["O", "C", "N", "C", "C", "C", "O", "C", "F", "F", "F", "H", "H", "H", "H", "H", "H"],
 "positions": [[-1.361, 1.465, -3.558], [-1.743, 1.157, -2.244], [-0.674, 1.481, -1.323], [-0.325, 0.566, -0.506], [0.729, 0.811, 0.465], [1.141, -0.084, 1.361], [0.551, -1.332, 1.42], [1.103, -2.199, 2.296], [2.385, -2.437, 2.02], [1.05, -1.747, 3.547], [0.433, -3.328, 2.222], [-1.008, 2.359, -3.548], [-1.997, 0.094, -2.241], [-2.62, 1.736, -1.94], [-0.795, -0.42, -0.506], [1.205, 1.78, 0.456], [1.926, 0.101, 2.079]]}

497 meV higher:
{"atoms": ["O", "C", "N", "C", "C", "C", "O", "C", "F", "F", "F", "H", "H", "H", "H", "H", "H"],
 "positions": [[-1.373, 1.502, -3.539], [-1.774, 1.168, -2.242], [-0.658, 1.483, -1.328], [-0.325, 0.58, -0.515], [0.709, 0.858, 0.44], [1.151, -0.094, 1.379], [0.542, -1.336, 1.413], [1.141, -2.191, 2.232], [2.403, -2.453, 2.029], [1.058, -1.726, 3.527], [0.435, -3.329, 2.178], [-1.058, 2.364, -3.542], [-2.01, 0.113, -2.269], [-2.611, 1.747, -1.933], [-0.802, -0.492, -0.49], [1.208, 1.787, 0.486], [1.909, 0.083, 2.076]]}